## Isomers of C6H12OS, computed (isolated molecules, 298.15 K, ±0.4 kcal/mol)

isomer: enthalpy above the lowest of these (kcal/mol)
CSCC[C@H](C)C=O: 9.9
CC(=O)[C@H](C)CCS: 1.7
CC(=O)CC[C@H](C)S: 0.0